Bonds broken and formed, computed (gas phase, 298.15 K, bond dissociation enthalpies in kcal/mol, from a machine-learned potential, ±0.5 kcal/mol)

C1Cc2nonc21 + ClCl (chlorine) -> Cl (hydrogen chloride) + ClC1Cc2nonc21; broken H-C in C1Cc2nonc21 95.3, Cl-Cl in ClCl (chlorine) 57.8; formed H-Cl in Cl (hydrogen chloride) 103.0, C-Cl in ClC1Cc2nonc21 75.9; ΔH 153.1 - 178.9 = -25.8 kcal/mol

N#Cc1ccc(C2COO2)cc1 + ClCl (chlorine) -> Cl (hydrogen chloride) + N#Cc1ccc(C2COO2)cc1Cl; broken H-C in N#Cc1ccc(C2COO2)cc1 114.7, Cl-Cl in ClCl (chlorine) 57.8; formed H-Cl in Cl (hydrogen chloride) 103.0, C-Cl in N#Cc1ccc(C2COO2)cc1Cl 96.4; ΔH 172.5 - 199.4 = -26.9 kcal/mol